Conformers (computed, isolated molecules, atoms numbered as in the SMILES, hydrogens last, ±0.1 kcal/mol)

CS(=O)(=O)OCC[N+](=O)[O-]

conformer,shape,energy above the lowest (kcal/mol)
1,C1-S2-O5-C6 160°; S2-O5-C6-C7 -92°; O5-C6-C7-N8 -58°; C6-C7-N8-O9 119°,0.00
2,C1-S2-O5-C6 175°; S2-O5-C6-C7 174°; O5-C6-C7-N8 65°; C6-C7-N8-O9 47°,0.55
3,C1-S2-O5-C6 164°; S2-O5-C6-C7 178°; O5-C6-C7-N8 62°; C6-C7-N8-O9 47°,0.58
4,C1-S2-O5-C6 158°; S2-O5-C6-C7 75°; O5-C6-C7-N8 172°; C6-C7-N8-O9 -179°,1.44
5,C1-S2-O5-C6 -164°; S2-O5-C6-C7 -78°; O5-C6-C7-N8 -171°; C6-C7-N8-O9 92°,1.95

CS(=O)(=O)OCC[SiH3]

conformer,shape,energy above the lowest (kcal/mol)
1,C1-S2-O5-C6 180°; S2-O5-C6-C7 180°; O5-C6-C7-Si8 -180°,0.00
2,C1-S2-O5-C6 154°; S2-O5-C6-C7 74°; O5-C6-C7-Si8 176°,0.19
3,C1-S2-O5-C6 180°; S2-O5-C6-C7 176°; O5-C6-C7-Si8 -55°,0.31
4,C1-S2-O5-C6 169°; S2-O5-C6-C7 86°; O5-C6-C7-Si8 176°,0.34

CS(=O)(=O)OCCc1ccc(C#N)cc1

conformer,shape,energy above the lowest (kcal/mol)
1,C1-S2-O5-C6 -155°; S2-O5-C6-C7 -79°; O5-C6-C7-C8 -61°; C6-C7-C8-C9 -85°,0.00
2,C1-S2-O5-C6 158°; S2-O5-C6-C7 80°; O5-C6-C7-C8 60°; C6-C7-C8-C9 84°,0.01
3,C1-S2-O5-C6 -149°; S2-O5-C6-C7 -72°; O5-C6-C7-C8 -178°; C6-C7-C8-C9 93°,0.97
4,C1-S2-O5-C6 174°; S2-O5-C6-C7 -174°; O5-C6-C7-C8 64°; C6-C7-C8-C9 81°,1.13
5,C1-S2-O5-C6 -172°; S2-O5-C6-C7 168°; O5-C6-C7-C8 -62°; C6-C7-C8-C9 101°,1.15